Effects of one substituent, calculated (isolated molecules, 298.15 K, ±0.5 kcal/mol):

**Bond dissociation enthalpy**

substituent    molecule             product                      bond dissociation enthalpy (kcal/mol)
mercapto       Sc1ccncn1            Sc1c[c]ncn1 + [H]            107.3
amino          Nc1ccncn1            Nc1c[c]ncn1 + [H]            107.3
phenyl         c1ccc(-c2ccncn2)cc1  [c]1cc(-c2ccccc2)ncn1 + [H]  106.9
cyano          N#Cc1ccncn1          N#Cc1c[c]ncn1 + [H]          107.7
hydroxymethyl  OCc1ccncn1           OCc1c[c]ncn1 + [H]           107.5
vinyl          C=Cc1ccncn1          C=Cc1c[c]ncn1 + [H]          106.8
bromo          Brc1ccncn1           Brc1c[c]ncn1 + [H]           107.4
fluoro         Fc1ccncn1            Fc1c[c]ncn1 + [H]            108.3

substituent      molecule                       product                               bond dissociation enthalpy (kcal/mol)
acetamido        CC(=O)Nc1cccc(CCN(C)C)c1       CC(=O)Nc1c[c]ccc1 + [CH2]CN(C)C       102.5
dimethylamino    CN(C)CCc1cccc(N(C)C)c1         [CH2]CN(C)C + CN(C)c1c[c]ccc1         102.0
acetyl           CC(=O)c1cccc(CCN(C)C)c1        CC(=O)c1c[c]ccc1 + [CH2]CN(C)C        102.7
phenyl           CN(C)CCc1cccc(-c2ccccc2)c1     [CH2]CN(C)C + [c]1cccc(-c2ccccc2)c1   102.6
methoxycarbonyl  COC(=O)c1cccc(CCN(C)C)c1       COC(=O)c1c[c]ccc1 + [CH2]CN(C)C       102.9
acetoxy          CC(=O)Oc1cccc(CCN(C)C)c1       CC(=O)Oc1c[c]ccc1 + [CH2]CN(C)C       103.0
nitro            CN(C)CCc1cccc([N+](=O)[O-])c1  [CH2]CN(C)C + O=[N+]([O-])c1c[c]ccc1  103.8
amino            CN(C)CCc1cccc(N)c1             [CH2]CN(C)C + Nc1c[c]ccc1             102.2

**Proton affinity**

substituent      molecule                   product                        proton affinity (kcal/mol)
nitro            CCOc1cccc([N+](=O)[O-])c1  CC[OH+]c1cccc([N+](=O)[O-])c1  181.2
acetyl           CCOc1cccc(C(C)=O)c1        CC[OH+]c1cccc(C(C)=O)c1        189.6
methoxycarbonyl  CCOc1cccc(C(=O)OC)c1       CC[OH+]c1cccc(C(=O)OC)c1       190.2
fluoro           CCOc1cccc(F)c1             CC[OH+]c1cccc(F)c1             186.9
acetoxy          CCOc1cccc(OC(C)=O)c1       CC[OH+]c1cccc(OC(C)=O)c1       192.4
tert-butyl       CCOc1cccc(C(C)(C)C)c1      CC[OH+]c1cccc(C(C)(C)C)c1      194.6
formyl           CCOc1cccc(C=O)c1           CC[OH+]c1cccc(C=O)c1           186.8
ethynyl          C#Cc1cccc(OCC)c1           C#Cc1cccc([OH+]CC)c1           189.7